Calculated bonds broken and formed (isolated molecules, 298.15 K, bond dissociation enthalpies in kJ/mol, from a machine-learned potential, ±2 kJ/mol)

C=CC(OC(=O)CC(C)=O)c1ccc(Cl)cc1 + chloromethane, CCl → acetone, CC(C)=O + C=CC(OC(=O)CCl)c1ccc(Cl)cc1: ΔH 10 kJ/mol
  broken: C-C in C=CC(OC(=O)CC(C)=O)c1ccc(Cl)cc1 331, C-Cl in chloromethane, CCl 350
  formed: C-C in acetone, CC(C)=O 352, C-Cl in C=CC(OC(=O)CCl)c1ccc(Cl)cc1 319

OCC1CN(Br)CCO1 + ammonia, N → NCC1CN(Br)CCO1 + water, O: ΔH -11 kJ/mol
  broken: C-O in OCC1CN(Br)CCO1 401, N-H in ammonia, N 449
  formed: C-N in NCC1CN(Br)CCO1 365, O-H in water, O 496

CCC(=C=O)C(F)(F)F + methane, C → CC(F)(F)F + CCC=C=O: ΔH -5 kJ/mol
  broken: C-C in CCC(=C=O)C(F)(F)F 410, C-H in methane, C 438
  formed: C-C in CC(F)(F)F 430, C-H in CCC=C=O 423

C=CC(C)(C)CSC + chlorine, ClCl → vinyl chloride, C=CCl + CSCC(C)(C)Cl: ΔH -103 kJ/mol
  broken: C-C in C=CC(C)(C)CSC 400, Cl-Cl in chlorine, ClCl 242
  formed: C-Cl in vinyl chloride, C=CCl 396, C-Cl in CSCC(C)(C)Cl 349

ethylene, C=C + bromine, BrBr → C=CBr + hydrogen bromide, Br: ΔH -45 kJ/mol
  broken: C-H in ethylene, C=C 462, Br-Br in bromine, BrBr 192
  formed: C-Br in C=CBr 334, H-Br in hydrogen bromide, Br 365

CC(CCl)CC(=O)O + chlorine, ClCl → O=C(O)CCl + CC(Cl)CCl: ΔH -70 kJ/mol
  broken: C-C in CC(CCl)CC(=O)O 353, Cl-Cl in chlorine, ClCl 242
  formed: C-Cl in O=C(O)CCl 317, C-Cl in CC(Cl)CCl 348

CCC=CS(C)(=O)=O + chloromethane, CCl → propane, CCC + CS(=O)(=O)C=CCl: ΔH 12 kJ/mol
  broken: C-C in CCC=CS(C)(=O)=O 427, C-Cl in chloromethane, CCl 350
  formed: C-C in propane, CCC 372, C-Cl in CS(=O)(=O)C=CCl 393